Electron affinities of radicals (calculated, gas phase, 298.15 K, machine-learned potential, ±0.5 kcal/mol)

radical,anion,electron affinity (kcal/mol)
COC(=O)[C]1CC(SC)OC1=O,COC(=O)[C-]1CC(SC)OC1=O,65.6
CCCC([NH])C[N+](=O)[O-],CCCC([NH-])C[N+](=O)[O-],38.9